## Heats of reaction (calculated, gas phase, 298.15 K, ±3 kJ/mol)

reaction	type	ΔH (kJ/mol)	ΔG (kJ/mol)
COc1cnnc(S)c1 + O[N+](=O)[O-] = COc1cc(S)nnc1[N+](=O)[O-] + O	nitration of the aromatic ring with nitric acid	-92	-88
COc1cnnc(S)c1 + ClCl = COc1cc(S)nnc1Cl + Cl	chlorination of the aromatic ring	-116	-113
COc1cnnc(S)c1 + O[N+](=O)[O-] = COc1cnnc(S)c1[N+](=O)[O-] + O	nitration of the aromatic ring with nitric acid	-80	-74
COc1cnnc(S)c1 + ClCl = COc1cnnc(S)c1Cl + Cl	chlorination of the aromatic ring	-109	-106
CSCC(=O)OCCl + OO = CS(=O)CC(=O)OCCl + O	oxidation of the sulfur atom with hydrogen peroxide	-213	-206
CSCC(=O)OCCl + O = CSCC(=O)O + OCCl	hydrolysis of the C(=O)-O bond	4	-3
CSCC(=O)OCCl + C = CCSC + O=COCCl	exchange of groups with methane	44	33
CSCC(=O)OCCl + ClCl = O=C(CSCCl)OCCl + Cl	chlorination of a saturated carbon	-114	-110
CSCC=COC(C)=O + Cl = CSCC(Cl)COC(C)=O	addition of hydrogen chloride to the C=C bond	-60	-13
CSCC=COC(C)=O + O = CSCCC(O)OC(C)=O	addition of water to the C=C bond	-75	-26
CSCC=COC(C)=O + ClCl = CSC(Cl)C=COC(C)=O + Cl	chlorination of a saturated carbon	-115	-114
CSCC=COC(C)=O + ClCl = CSCC=COC(=O)CCl + Cl	chlorination of a saturated carbon	-92	-90
FC1CC2CCC2C1 + ClCl = FC1CC2CC(Cl)C2C1 + Cl	chlorination of a saturated carbon	-131	-129
FC1CC2CCC2C1 + [H][H] = FC1CCCCCC1	opening of the four-membered ring with hydrogen	-129	-95
FC1CC2CCC2C1 + ClCl = FC1CC2CCC2C1Cl + Cl	chlorination of a saturated carbon	-127	-125
FC1CC2CCC2C1 + [H][H] = CCC1CCC(F)C1	opening of the four-membered ring with hydrogen	-137	-109
ClCC1CN1 = C=C1CN1 + Cl	loss of hydrogen chloride	95	51
ClCC1CN1 + ClCl = ClCC1NC1Cl + Cl	chlorination of a saturated carbon	-120	-118
ClCC1CN1 + O = OCC1CN1 + Cl	exchange of chlorine for hydroxyl	17	22
ClCC1CN1 + ClCl = ClC(Cl)C1CN1 + Cl	chlorination of a saturated carbon	-113	-110
N#CCN=[N+]=[N-] + [H][H] = N#CCN + N#N	reduction of the azide with hydrogen	-338	-345
N#CCN=[N+]=[N-] + O = [N-]=[N+]=NCC(N)=O	addition of water to the C≡N bond	-94	-48
N#CCN=[N+]=[N-] + C = CC#N + CN=[N+]=[N-]	exchange of groups with methane	-12	-17
N#CCN=[N+]=[N-] + ClCl = N#CC(Cl)N=[N+]=[N-] + Cl	chlorination of a saturated carbon	-103	-101
O=Cc1cscc1C=O + O[N+](=O)[O-] = O=Cc1csc([N+](=O)[O-])c1C=O + O	nitration of the aromatic ring with nitric acid	-86	-81
O=Cc1cscc1C=O + [H][H] = O=Cc1cscc1CO	hydrogenation of the C=O bond	-79	-40
O=Cc1cscc1C=O + NO = O=Cc1cscc1C=NO + O	oxime formation	-56	-51
O=Cc1cscc1C=O + O = O=Cc1cscc1C(O)O	hydration of the carbonyl group	-30	21
[N-]=[N+]=NC(=O)CC(N)=O + ClCl = [N-]=[N+]=NC(=O)C(Cl)C(N)=O + Cl	chlorination of a saturated carbon	-92	-90
[N-]=[N+]=NC(=O)CC(N)=O + [H][H] = NC(=O)CC(N)=O + N#N	reduction of the azide with hydrogen	-356	-365
[N-]=[N+]=NC(=O)CC(N)=O = NC(=O)CN=C=O + N#N	rearrangement of the acyl azide to the isocyanate	-224	-271
[N-]=[N+]=NC(=O)CC(N)=O + O = N + [N-]=[N+]=NC(=O)CC(=O)O	hydrolysis of the C(=O)-N bond	16	15
O=[N+]([O-])C1CCN=N1 + ClCl = O=[N+]([O-])C1N=NCC1Cl + Cl	chlorination of a saturated carbon	-109	-106
O=[N+]([O-])C1CCN=N1 + 3 [H][H] = NC1CCN=N1 + 2 O	reduction of the nitro group with hydrogen	-460	-446
O=[N+]([O-])C1CCN=N1 + ClCl = O=[N+]([O-])C1(Cl)CCN=N1 + Cl	chlorination of a saturated carbon	-102	-100
C#CCC(O)Cl + ClCl = C#CC(Cl)C(O)Cl + Cl	chlorination of a saturated carbon	-103	-101
C#CCC(O)Cl + C = C#CC + CC(O)Cl	exchange of groups with methane	4	-1
C#CCC(O)Cl = C#CC=CO + Cl	loss of hydrogen chloride	40	-4
C#CCC(O)Cl + C = C#C + CCC(O)Cl	exchange of groups with methane	25	25
[N-]=[N+]=CCC(=O)NCF + O = O=C(CCO)NCF + N#N	exchange of diazo nitrogen for water	-252	-247
[N-]=[N+]=CCC(=O)NCF + ClCl = [N-]=[N+]=CCC(=O)NC(F)Cl + Cl	chlorination of a saturated carbon	-115	-113
[N-]=[N+]=CCC(=O)NCF + O = NCF + [N-]=[N+]=CCC(=O)O	hydrolysis of the C(=O)-N bond	9	4
[N-]=[N+]=CCC(=O)NCF + C = CCC=[N+]=[N-] + O=CNCF	exchange of groups with methane	38	28
CCC1CCOCO1 + ClCl = CCC1CC(Cl)OCO1 + Cl	chlorination of a saturated carbon	-129	-127
CCC1CCOCO1 + C = CC + CC1CCOCO1	exchange of groups with methane	11	8
CCC1CCOCO1 + ClCl = ClCCC1CCOCO1 + Cl	chlorination of a saturated carbon	-123	-120